# Reaction enthalpies from bond strengths, calculated (gas phase, 298.15 K, bond dissociation enthalpies in kcal/mol, ±0.6 kcal/mol)

NCC(CC(F)(F)F)Oc1ccccc1 + ClCl (chlorine) -> Cl (hydrogen chloride) + NCC(CC(F)(F)F)Oc1ccc(Cl)cc1: ΔH -28.8 kcal/mol
  broken: H-C in NCC(CC(F)(F)F)Oc1ccccc1 113.8, Cl-Cl in ClCl (chlorine) 57.8
  formed: H-Cl in Cl (hydrogen chloride) 103.0, C-Cl in NCC(CC(F)(F)F)Oc1ccc(Cl)cc1 97.4

CC(=O)Oc1ccc(CC#N)s1 + BrBr (bromine) -> N#CCc1ccc(Br)s1 + CC(=O)OBr: ΔH 20.3 kcal/mol
  broken: C-O in CC(=O)Oc1ccc(CC#N)s1 99.7, Br-Br in BrBr (bromine) 46.0
  formed: C-Br in N#CCc1ccc(Br)s1 82.9, O-Br in CC(=O)OBr 42.5

CC(C)c1cccc(NCc2ccccc2)c1 + [H][H] (hydrogen) -> CCC (propane) + c1ccc(CNc2ccccc2)cc1: ΔH -5.4 kcal/mol
  broken: C-C in CC(C)c1cccc(NCc2ccccc2)c1 101.2, H-H in [H][H] (hydrogen) 104.1
  formed: C-H in CCC (propane) 98.4, C-H in c1ccc(CNc2ccccc2)cc1 112.3

CN(C)c1cccc(C(C)(C)C)c1 + C (methane) -> CC (ethane) + CNc1cccc(C(C)(C)C)c1: ΔH -4.1 kcal/mol
  broken: C-N in CN(C)c1cccc(C(C)(C)C)c1 69.2, C-H in C (methane) 104.7
  formed: C-C in CC (ethane) 90.0, N-H in CNc1cccc(C(C)(C)C)c1 88.0

COC(=O)CC(C)COC(C)=O + O (water) -> COO (methyl hydroperoxide) + CC(=O)OCC(C)CC=O: ΔH 86.3 kcal/mol
  broken: O-C in COC(=O)CC(C)COC(C)=O 101.2, O-H in O (water) 118.6
  formed: O-O in COO (methyl hydroperoxide) 44.1, C-H in CC(=O)OCC(C)CC=O 89.4